## Calculated conformers (gas phase, atoms numbered as in the SMILES, hydrogens last, ±0.1 kcal/mol)

### C#Cc1cccc(/C=C/CS)c1

| conformer | shape | ΔE (kcal/mol) |
| --- | --- | --- |
| 1 | C6-C7-C8-C9 -13°; C8-C9-C10-S11 -117°; C9-C10-S11-H21 57° | 0.00 |
| 2 | C6-C7-C8-C9 5°; C8-C9-C10-S11 -118°; C9-C10-S11-H21 57° | 0.03 |
| 3 | C6-C7-C8-C9 165°; C8-C9-C10-S11 -117°; C9-C10-S11-H21 58° | 0.04 |
| 4 | C6-C7-C8-C9 -178°; C8-C9-C10-S11 -118°; C9-C10-S11-H21 57° | 0.06 |
| 5 | C6-C7-C8-C9 -10°; C8-C9-C10-S11 -113°; C9-C10-S11-H21 -66° | 1.19 |

### C#Cc1cccc(/C=C/C[N+](=O)[O-])c1

| conformer | shape | ΔE (kcal/mol) |
| --- | --- | --- |
| 1 | C6-C7-C8-C9 13°; C8-C9-C10-N11 118°; C9-C10-N11-O12 -123° | 0.00 |
| 2 | C6-C7-C8-C9 -4°; C8-C9-C10-N11 119°; C9-C10-N11-O12 -123° | 0.01 |
| 3 | C6-C7-C8-C9 172°; C8-C9-C10-N11 -117°; C9-C10-N11-O12 -63° | 0.07 |
| 4 | C6-C7-C8-C9 169°; C8-C9-C10-N11 118°; C9-C10-N11-O12 62° | 0.07 |

### C#Cc1cccc(/C=C\C[N+](=O)[O-])c1

| conformer | shape | ΔE (kcal/mol) |
| --- | --- | --- |
| 1 | C6-C7-C8-C9 -44°; C8-C9-C10-N11 112°; C9-C10-N11-O12 -98° | 0.00 |
| 2 | C6-C7-C8-C9 -139°; C8-C9-C10-N11 -112°; C9-C10-N11-O12 98° | 0.26 |
| 3 | C6-C7-C8-C9 -41°; C8-C9-C10-N11 -137°; C9-C10-N11-O12 127° | 1.01 |

### C#Cc1cccc(/C=C/Cc2ccccc2)c1

| conformer | shape | ΔE (kcal/mol) |
| --- | --- | --- |
| 1 | C6-C7-C8-C9 -163°; C8-C9-C10-C11 1°; C9-C10-C11-C12 92° | 0.00 |
| 2 | C6-C7-C8-C9 -14°; C8-C9-C10-C11 -119°; C9-C10-C11-C12 -122° | 0.07 |
| 3 | C6-C7-C8-C9 -165°; C8-C9-C10-C11 119°; C9-C10-C11-C12 -58° | 0.09 |
| 4 | C6-C7-C8-C9 -15°; C8-C9-C10-C11 116°; C9-C10-C11-C12 -58° | 0.15 |
| 5 | C6-C7-C8-C9 -169°; C8-C9-C10-C11 -119°; C9-C10-C11-C12 78° | 0.28 |

### C#Cc1cccc(/C=C\Cc2ccccc2)c1

| conformer | shape | ΔE (kcal/mol) |
| --- | --- | --- |
| 1 | C6-C7-C8-C9 38°; C8-C9-C10-C11 -108°; C9-C10-C11-C12 24° | 0.00 |
| 2 | C6-C7-C8-C9 -146°; C8-C9-C10-C11 -106°; C9-C10-C11-C12 29° | 0.02 |
| 3 | C6-C7-C8-C9 -136°; C8-C9-C10-C11 -108°; C9-C10-C11-C12 -57° | 0.38 |
| 4 | C6-C7-C8-C9 -140°; C8-C9-C10-C11 132°; C9-C10-C11-C12 -70° | 0.39 |
| 5 | C6-C7-C8-C9 136°; C8-C9-C10-C11 -125°; C9-C10-C11-C12 69° | 0.43 |

### C(=C\c1cccc(C2CC2)c1)/CC1CC1

| conformer | shape | ΔE (kcal/mol) |
| --- | --- | --- |
| 1 | C1-C2-C3-C4 162°; C6-C7-C8-C9 -38°; C2-C1-C12-C13 120°; C1-C12-C13-C14 83° | 0.00 |
| 2 | C1-C2-C3-C4 -13°; C6-C7-C8-C9 -145°; C2-C1-C12-C13 -3°; C1-C12-C13-C14 82° | 0.13 |
| 3 | C1-C2-C3-C4 -168°; C6-C7-C8-C9 -127°; C2-C1-C12-C13 -118°; C1-C12-C13-C14 -154° | 0.89 |
| 4 | C1-C2-C3-C4 -13°; C6-C7-C8-C9 121°; C2-C1-C12-C13 -122°; C1-C12-C13-C14 -151° | 0.93 |
| 5 | C1-C2-C3-C4 18°; C6-C7-C8-C9 131°; C2-C1-C12-C13 -121°; C1-C12-C13-C14 -152° | 0.96 |